## Computed molecules in contact (gas phase, best geometry found, against the relaxed molecules far apart, from a machine-learned potential, ±0.004 eV)

pair,interaction energy (eV)
formaldehyde (C=O) with nitrogen (N#N),-0.046